Geometry of SC1=C[C@H]([C@H]2CO2)C1, C6H8OS, computed (gas phase, Å, at the energy minimum)

16
SC1=C[C@H]([C@H]2CO2)C1 C6H8OS
C -0.804 -2.382 0.794
H -0.292 -0.468 1.732
H -1.048 -2.812 -0.170
O 0.597 -2.270 1.062
C 0.267 1.770 -0.545
C 1.325 0.733 -0.244
S 0.459 3.496 -0.643
C -0.155 -1.074 0.841
H 1.757 0.777 0.756
C 0.170 -0.311 -0.403
C -0.727 0.878 -0.695
H 2.121 0.652 -0.982
H -0.809 3.769 -0.971
H -1.403 -2.716 1.631
H 0.319 -1.005 -1.232
H -1.778 0.964 -0.932

Rotational constants (GHz): 6.700, 0.746, 0.709